Electron affinities of radicals (calculated, isolated molecules, 298.15 K, from a machine-learned potential, ±0.6 kcal/mol)

radical	anion	electron affinity (kcal/mol)
CC[N]C(=O)C(N)c1ccc(OC)cc1	CC[N-]C(=O)C(N)c1ccc(OC)cc1	67.2
CCNC(=O)[C](N)c1ccc(OC)cc1	CCNC(=O)[C-](N)c1ccc(OC)cc1	29.1
CCNC(=O)C([NH])c1ccc(OC)cc1	CCNC(=O)C([NH-])c1ccc(OC)cc1	40.7